# Heats of reaction (computed, gas phase, 298.15 K, from a machine-learned potential, ±0.8 kcal/mol)

reaction: type; ΔH (kcal/mol); ΔG (kcal/mol)
- Clc1ccc(C2C3CC32)cc1 + [H][H] = CC1CC1c1ccc(Cl)cc1: opening of the three-membered ring with hydrogen; -47.5; -39.4
- Clc1ccc(C2C3CC32)cc1 + O[N+](=O)[O-] = O=[N+]([O-])c1cc(C2C3CC32)ccc1Cl + O: nitration of the aromatic ring with nitric acid; -22.7; -21.3
- Clc1ccc(C2C3CC32)cc1 + O[N+](=O)[O-] = O=[N+]([O-])c1cc(Cl)ccc1C1C2CC21 + O: nitration of the aromatic ring with nitric acid; -24.8; -23.4
- Clc1ccc(C2C3CC32)cc1 + ClCl = Clc1ccc(C2C3CC32)cc1Cl + Cl: chlorination of the aromatic ring; -27.4; -26.8
- Clc1ccc(C2C3CC32)cc1 + [H][H] = Clc1ccc(CC2CC2)cc1: opening of the three-membered ring with hydrogen; -44.7; -36.7
- Clc1ccc(C2C3CC32)cc1 + ClCl = Clc1ccc(C2(Cl)C3CC32)cc1 + Cl: chlorination of a saturated carbon; -29.8; -29.2
- Clc1ccc(C2C3CC32)cc1 + ClCl = Clc1ccc(C2C3CC32)c(Cl)c1 + Cl: chlorination of the aromatic ring; -28.3; -27.6
- CCN1CCC(CN)CC1=O + ClCl = CCN1CCC(CN)C(Cl)C1=O + Cl: chlorination of a saturated carbon; -27.3; -26.5
- CCN1CCC(CN)CC1=O + ClCl = CCN1CCC(Cl)(CN)CC1=O + Cl: chlorination of a saturated carbon; -33.8; -32.4
- CCN1CCC(CN)CC1=O + C = CCN1CCC(C)CC1=O + CN: exchange of groups with methane; 4.7; 2.8
- CS(=O)(=O)c1ccc2cc(C=O)oc2c1 + O[N+](=O)[O-] = CS(=O)(=O)c1cc2oc(C=O)cc2cc1[N+](=O)[O-] + O: nitration of the aromatic ring with nitric acid; -21.9; -20.2
- CS(=O)(=O)c1ccc2cc(C=O)oc2c1 + ClCl = CS(=O)(=O)c1cc2oc(C=O)cc2cc1Cl + Cl: chlorination of the aromatic ring; -24.5; -23.7
- CS(=O)(=O)c1ccc2cc(C=O)oc2c1 + O = CS(=O)(=O)c1ccc2cc(C(O)O)oc2c1: hydration of the carbonyl group; -5.2; 6.1
- CS(=O)(=O)c1ccc2cc(C=O)oc2c1 + ClCl = O=Cc1cc2ccc(S(=O)(=O)CCl)cc2o1 + Cl: chlorination of a saturated carbon; -23.1; -22.3
- CS(=O)(=O)c1ccc2cc(C=O)oc2c1 + C#N = CS(=O)(=O)c1ccc2cc(C(O)C#N)oc2c1: addition of hydrogen cyanide to the carbonyl group; -9.6; 1.3
- CS(=O)(=O)c1ccc2cc(C=O)oc2c1 + OO = CS(=O)(=O)c1ccc2cc(C(=O)O)oc2c1 + O: oxidation of the C(=O)-H group with hydrogen peroxide; -86.0; -84.5
- CS(=O)(=O)c1ccc2cc(C=O)oc2c1 + C = C=O + Cc1cc2ccc(S(C)(=O)=O)cc2o1: exchange of groups with methane; 6.9; 5.4
- CS(=O)(=O)c1ccc2cc(C=O)oc2c1 + [H][H] = CS(=O)(=O)c1ccc2cc(CO)oc2c1: hydrogenation of the C=O bond; -17.4; -9.1
- Cc1nnn(CN)n1 + ClCl = Cc1nnn(C(N)Cl)n1 + Cl: chlorination of a saturated carbon; -27.7; -27.0
- Cc1nnn(CN)n1 + ClCl = NCn1nnc(CCl)n1 + Cl: chlorination of a saturated carbon; -24.4; -23.5